Conformers, computed (gas phase, atoms numbered as in the SMILES, hydrogens last, machine-learned potential, ±0.4 kJ/mol):

CSc1cccc(C(C)(C)C)c1N(C)C

conformer: shape, energy above the lowest (kJ/mol)
1: C1-S2-C3-C4 72°; C6-C7-C8-C9 -118°; C7-C12-N13-C14 113°, 0.00
2: C1-S2-C3-C4 76°; C6-C7-C8-C9 -169°; C7-C12-N13-C14 105°, 15.12

CSc1cccc(C(C)=O)c1SC

1: C1-S2-C3-C4 3°; C6-C7-C8-C9 91°; C7-C11-S12-C13 -85°, 0.00
2: C1-S2-C3-C4 -5°; C6-C7-C8-C9 110°; C7-C11-S12-C13 110°, 5.39
3: C1-S2-C3-C4 -6°; C6-C7-C8-C9 124°; C7-C11-S12-C13 111°, 5.53
4: C1-S2-C3-C4 112°; C6-C7-C8-C9 -94°; C7-C11-S12-C13 87°, 8.54
5: C1-S2-C3-C4 101°; C6-C7-C8-C9 125°; C7-C11-S12-C13 113°, 11.44